Bonds broken and formed, computed (gas phase, 298.15 K, bond dissociation enthalpies in kcal/mol, from a machine-learned potential, ±0.6 kcal/mol)

CC(C)CNC(=O)OC[N+](=O)[O-] + Cl → CC(C)(Cl)CNC(=O)OC[N+](=O)[O-] + [H][H]
Broken: C-H in CC(C)CNC(=O)OC[N+](=O)[O-] 97.4, Cl-H in Cl 103.0
Formed: C-Cl in CC(C)(Cl)CNC(=O)OC[N+](=O)[O-] 86.7, H-H in [H][H] 104.1
ΔH = 200.4 - 190.8 = 9.6 kcal/mol

CC(C)COC(=O)NCBr + CCl → CBr + CC(C)COC(=O)NCCl
Broken: Br-C in CC(C)COC(=O)NCBr 65.2, C-Cl in CCl 83.6
Formed: Br-C in CBr 70.2, C-Cl in CC(C)COC(=O)NCCl 79.1
ΔH = 148.8 - 149.3 = -0.5 kcal/mol

CC(C)COC(=O)NCC1CC1 + C → CC(=O)OCC(C)C + NCC1CC1
Broken: C-N in CC(C)COC(=O)NCC1CC1 101.4, C-H in C 104.7
Formed: C-C in CC(=O)OCC(C)C 93.9, N-H in NCC1CC1 99.7
ΔH = 206.1 - 193.6 = 12.5 kcal/mol